# Geometry and vibrations of CSN1CCC(OC(C)=O)CC1, C8H15NO2S (computed, gas phase, Å, at the energy minimum)

Vibrational wavenumbers, cm⁻¹: 38, 50, 72, 80, 103, 136, 174, 202, 227, 257, 300, 303, 369, 384, 436, 474, 488, 564, 612, 668, 698, 719, 831, 860, 918, 950, 952, 964, 976, 994, 1008, 1042, 1062, 1072, 1097, 1144, 1166, 1170, 1216, 1276, 1287, 1293, 1313, 1336, 1339, 1356, 1372, 1401, 1406, 1412, 1422, 1469, 1480, 1484, 1488, 1489, 1500, 1502, 1513, 1794, 2948, 2952, 3042, 3050, 3052, 3063, 3067, 3105, 3107, 3109, 3115, 3134, 3135, 3142, 3182
Zero-point energy: 6.255 eV
Entropy at 298.15 K (vibrations below 60 cm^-1 counted as 60): 482.6 J/(mol K)
Rotational constants (GHz): 2.501, 0.337, 0.324

27
CSN1CCC(OC(C)=O)CC1 C8H15NO2S
H -3.1246 0.5437 -2.7059
H 1.4357 1.3152 0.3729
C -2.4594 1.2658 -3.1743
H 3.2509 -1.1403 3.2763
O 1.0842 -0.8324 1.8446
H -2.1033 -0.1966 -0.6212
H -3.0295 1.8437 -3.9004
N -0.9650 1.5765 -0.8550
H -1.5346 -0.5135 1.7503
C 1.1139 0.4563 -0.2187
C -0.9465 0.1855 1.1550
O 2.1993 -2.3773 0.6450
S -1.8373 2.4777 -1.9843
C 2.0054 -1.8006 1.6848
C -1.7635 0.6704 -0.0342
H 3.4604 -2.8489 2.8208
H 0.7753 1.6616 -1.9790
H 1.9944 -0.0536 -0.6079
C 0.2418 0.9345 -1.3708
C 0.3230 -0.4812 0.6728
H -0.6846 1.0359 1.7860
H 2.0369 -2.3168 3.7514
H -0.0117 0.0784 -2.0142
C 2.7419 -2.0509 2.9670
H 0.0933 -1.3995 0.1290
H -2.6456 1.2108 0.3026
H -1.6509 0.7554 -3.6927